**Tautomeric equilibria, computed (gas phase, 298.15 K, ±0.014 to 0.04 eV)**

tautomer A: tautomer B; ΔH (A to B) (eV); ΔG (A to B) (eV); B at equilibrium (%)
C[Si](C)(CO)C1CCC(NS(=O)(=O)c2cc(Br)[nH]n2)CN1: C[Si](C)(CO)C1CCC(NS(=O)(=O)c2cc(Br)n[nH]2)CN1; 0.059; -0.022; 70
C[Si](C)(CS(C)(=O)=O)c1cc(CN)[nH]n1: C[Si](C)(CS(C)(=O)=O)c1cc(CN)n[nH]1; -0.110; -0.108; 99
C[Si](C)(CS)c1c(N(CC(O)F)c2nnon2)nsc1S: C[Si](C)(CS)C1C(=S)SN=C1N(CC(O)F)c1nnon1; 0.218; 0.231; <1
C[Si](C)(CS)c1c(N(CC(O)F)c2nnon2)nsc1S: C[Si](C)(CS)c1c(N(CC(O)F)c2nnon2)[nH]sc1=S; 0.389; 0.381; <1
C[Si](C)(CS)c1n[nH]c2c1CNC(S(N)(=O)=O)C2CO: C[Si](C)(CS)c1[nH]nc2c1CNC(S(N)(=O)=O)C2CO; -0.029; -0.039; 82
C[Si](CC=NO)(CC(F)F)c1cc[nH]c1CO: C[Si](CCN=O)(CC(F)F)c1cc[nH]c1CO; 0.856; 0.807; <1
C[Si](CCl)(COC(F)(F)F)N1CCOCCC1C(=O)O: C[Si](CCl)(COC(F)(F)F)N1CCOCCC1=C(O)O; 0.803; 0.800; <1
Cc1[nH]c2c(C(F)(F)Cl)ncc(C)c2c1B(O)O: Cc1c[nH]c(C(F)(F)Cl)c2nc(C)c(B(O)O)c1-2; 0.570; 0.591; <1
Cc1[nH]c2c(C(F)(F)Cl)ncc(C)c2c1B(O)O: C=c1[nH]c2c(c1B(O)O)C(C)=CNC=2C(F)(F)Cl; 1.161; 1.172; <1
Cc1[nH]cnc1O: CC1N=CNC1=O; -0.181; -0.167; >99
Cc1[nH]cnc1O: CC1NC=NC1=O; 0.051; 0.058; 10
Cc1[nH]cnc1O: CC1N=CN=C1O; 0.326; 0.353; <1
Cc1[nH]cnc1O: Cc1nc[nH]c1O; 0.203; 0.179; <1